Isomers (calculated, gas phase, 298.15 K)

**C8H9NO3 (±0.2 kcal/mol)**

isomer: enthalpy above the lowest of these (kcal/mol)
- CC(=O)/C(Cc1ccco1)=N\O: 3.9
- CC(=O)/C(Cc1ccco1)=N/O: 0.0

**C14H21NO2Si (±0.8 kcal/mol)**

- COc1onc2cc([Si](C)(C)C)c(C(C)C)cc12: 40.0
- C=C[C@@H](OC(=O)Cc1ccc(N)cc1)[Si](C)(C)C: 0.0

**C10H16N6Si (±0.7 kcal/mol)**

- CN(c1ccnc([Si](C)(C)C)n1)c1nnc[nH]1: 4.6
- C[Si](C)(C)n1c(N)ccc1/N=C/c1nnc[nH]1: 0.0

**C13H20N2O4SSi (±0.9 kcal/mol)**

- C[Si](C)(C)O/N=C/c1ncc(SCC(=O)O)cc1CCO: 26.7
- CC(=O)Nc1ncc2c(c1[Si](C)(C)C)O[C@@H](S(C)(=O)=O)C2: 17.7
- CC(=O)c1ccc(C[Si](C)(C)C)c(S(=O)(=O)NC(N)=O)c1: 0.0

**C5H8O3 (±0.18 kcal/mol)**

- CC(=O)O/C=C\CO: 0.5
- CC(=O)O/C=C/CO: 0.0

**C7H8O2S (±0.2 kcal/mol)**

- C=C/C=C(/S)C(=O)[C@@H]1CO1: 4.3
- C=C/C=C(\S)C(=O)[C@@H]1CO1: 0.0